# Conformers (computed, gas phase, atoms numbered as in the SMILES, hydrogens last, machine-learned potential, ±0.1 kcal/mol)

## O=C(Nc1ccc2nncnc2c1)[C@]12CNCN[C@@H]1N[C@H]1CC[C@H]12

conformer: shape, energy above the lowest (kcal/mol)
1: O1-C2-N3-C4 3°; C2-N3-C4-C5 170°; O1-C2-C14-C15 -26°; C2 on C14 axial; C24 on C14 equatorial; N20 on C19 equatorial; hydrogen bond N3-H···N20 1.90 Å, 0.00
2: O1-C2-N3-C4 2°; C2-N3-C4-C5 -11°; O1-C2-C14-C15 -26°; C2 on C14 axial; C24 on C14 equatorial; N20 on C19 equatorial; hydrogen bond N3-H···N20 1.89 Å, 0.26
3: O1-C2-N3-C4 -1°; C2-N3-C4-C5 -3°; O1-C2-C14-C15 -83°; C2 on C14 axial; C24 on C14 equatorial; N20 on C19 equatorial; hydrogen bond N3-H···N18 1.86 Å, 0.66
4: O1-C2-N3-C4 -4°; C2-N3-C4-C5 -177°; O1-C2-C14-C15 -80°; C2 on C14 axial; C24 on C14 equatorial; N20 on C19 equatorial; hydrogen bond N3-H···N18 1.89 Å, 1.14
5: O1-C2-N3-C4 -4°; C2-N3-C4-C5 4°; O1-C2-C14-C15 -80°; C2 on C14 axial; C24 on C14 equatorial; N20 on C19 equatorial; hydrogen bond N3-H···N18 1.88 Å, 1.42

## O=C(Nc1ccc2oc(O[C@H]3CCOCN3)nc2c1)c1ccsc1

1: O1-C2-N3-C4 -1°; C2-N3-C4-C5 10°; O8-C9-O10-C11 180°; C9-O10-C11-C12 80°; O1-C2-C20-C21 -166°; O10 on C11 axial, 0.00
2: O1-C2-N3-C4 0°; C2-N3-C4-C5 -17°; O8-C9-O10-C11 179°; C9-O10-C11-C12 82°; O1-C2-C20-C21 -22°; O10 on C11 axial, 0.12
3: O1-C2-N3-C4 -1°; C2-N3-C4-C5 11°; O8-C9-O10-C11 -178°; C9-O10-C11-C12 80°; O1-C2-C20-C21 -166°; O10 on C11 equatorial, 0.66
4: O1-C2-N3-C4 -1°; C2-N3-C4-C5 6°; O8-C9-O10-C11 171°; C9-O10-C11-C12 155°; O1-C2-C20-C21 -179°; O10 on C11 equatorial, 0.76

## O=C(Nc1ccc[nH]1)[C@H]1C[C@H]2CCc3ccncc3C[C@H]2N1

1: O1-C2-N3-C4 0°; C2-N3-C4-C5 180°; O1-C2-C9-C10 53°; hydrogen bond N3-H···N22 2.10 Å; hydrogen bond N8-H···O1 2.04 Å, 0.00
2: O1-C2-N3-C4 -1°; C2-N3-C4-C5 -180°; O1-C2-C9-C10 47°; hydrogen bond N3-H···N22 2.11 Å; hydrogen bond N8-H···O1 2.03 Å, 0.01
3: O1-C2-N3-C4 -1°; C2-N3-C4-C5 -180°; O1-C2-C9-C10 84°; hydrogen bond N3-H···N22 2.16 Å; hydrogen bond N8-H···O1 2.04 Å, 2.35
4: O1-C2-N3-C4 3°; C2-N3-C4-C5 176°; O1-C2-C9-C10 -95°; hydrogen bond N8-H···O1 2.04 Å; hydrogen bond N22-H···O1 2.18 Å, 2.92

## O=C(Nc1ccc[nH]1)[C@H]1C[C@H]2CCc3ccncc3C[C@@H]2N1

1: O1-C2-N3-C4 -1°; C2-N3-C4-C5 -178°; O1-C2-C9-C10 57°; hydrogen bond N3-H···N22 2.09 Å; hydrogen bond N8-H···O1 2.03 Å, 0.00
2: O1-C2-N3-C4 -1°; C2-N3-C4-C5 -178°; O1-C2-C9-C10 54°; hydrogen bond N3-H···N22 2.08 Å; hydrogen bond N8-H···O1 2.04 Å, 0.01
3: O1-C2-N3-C4 1°; C2-N3-C4-C5 179°; O1-C2-C9-C10 54°; hydrogen bond N3-H···N22 2.09 Å; hydrogen bond N8-H···O1 2.04 Å, 0.02
4: O1-C2-N3-C4 1°; C2-N3-C4-C5 180°; O1-C2-C9-C10 55°; hydrogen bond N3-H···N22 2.09 Å; hydrogen bond N8-H···O1 2.03 Å, 3.06
5: O1-C2-N3-C4 0°; C2-N3-C4-C5 0°; O1-C2-C9-C10 50°; hydrogen bond N3-H···N22 2.06 Å, 5.78